Conformers (computed, isolated molecules, atoms numbered as in the SMILES, hydrogens last, machine-learned potential, ±0.4 kJ/mol):

C=C[C@@]1(N)C[C@H](Oc2cccc3cccc(NC(=O)N4CC4)c23)C1:

conformer: shape | ΔE (kJ/mol)
- 1: C1-C2-C3-N4 131°; C2-C3-N4-H28 -62°; C5-C6-O7-C8 -171°; C6-O7-C8-C9 -67°; C15-C16-N17-C18 22° | 0.0
- 2: C1-C2-C3-N4 -131°; C2-C3-N4-H28 61°; C5-C6-O7-C8 76°; C6-O7-C8-C9 2°; C15-C16-N17-C18 -2° | 3.8
- 3: C1-C2-C3-N4 -131°; C2-C3-N4-H28 -180°; C5-C6-O7-C8 78°; C6-O7-C8-C9 -3°; C15-C16-N17-C18 -2° | 4.2
- 4: C1-C2-C3-N4 -6°; C2-C3-N4-H28 -60°; C5-C6-O7-C8 -174°; C6-O7-C8-C9 -5°; C15-C16-N17-C18 5° | 5.8

C=C[C@]1(N)C[C@H]([N+](=O)[O-])C[C@]1(CO)C(F)F:

- 1: C1-C2-C3-N4 119°; C2-C3-N4-H20 -61°; C5-C6-N7-O8 119°; C10-C11-C12-O13 162°; C11-C12-O13-H29 68° | 0.0
- 2: C1-C2-C3-N4 -1°; C2-C3-N4-H20 57°; C5-C6-N7-O8 119°; C10-C11-C12-O13 157°; C11-C12-O13-H29 60° | 0.5
- 3: C1-C2-C3-N4 -18°; C2-C3-N4-H20 -163°; C5-C6-N7-O8 -72°; C10-C11-C12-O13 49°; C11-C12-O13-H29 72°; hydrogen bond O13-H···N4 2.03 Å | 8.8
- 4: C1-C2-C3-N4 135°; C2-C3-N4-H20 -63°; C5-C6-N7-O8 -108°; C10-C11-C12-O13 -42°; C11-C12-O13-H29 -68° | 8.9
- 5: C1-C2-C3-N4 -1°; C2-C3-N4-H20 -61°; C5-C6-N7-O8 -57°; C10-C11-C12-O13 -54°; C11-C12-O13-H29 -170° | 11.8

C=C[C@]1(N)C[C@@H]([N+](=O)[O-])C[C@@]1(CO)C(F)F:

- 1: C1-C2-C3-N4 -1°; C2-C3-N4-H20 49°; C5-C6-N7-O8 140°; C10-C11-C12-O13 -58°; C11-C12-O13-H29 172° | 0.0
- 2: C1-C2-C3-N4 118°; C2-C3-N4-H20 45°; C5-C6-N7-O8 -39°; C10-C11-C12-O13 44°; C11-C12-O13-H29 65° | 0.1
- 3: C1-C2-C3-N4 122°; C2-C3-N4-H20 -159°; C5-C6-N7-O8 -121°; C10-C11-C12-O13 45°; C11-C12-O13-H29 64°; hydrogen bond N4-H···O9 2.23 Å | 2.0
- 4: C1-C2-C3-N4 123°; C2-C3-N4-H20 -59°; C5-C6-N7-O8 65°; C10-C11-C12-O13 -164°; C11-C12-O13-H29 -73° | 5.3
- 5: C1-C2-C3-N4 -14°; C2-C3-N4-H20 -42°; C5-C6-N7-O8 65°; C10-C11-C12-O13 -168°; C11-C12-O13-H29 -55°; hydrogen bond N4-H···O8 2.17 Å | 8.6

C=C[C@]1(N)C[C@@H]1OC(F)(F)F:

- 1: C1-C2-C3-N4 4°; C2-C3-N4-H15 -64°; C5-C6-O7-C8 -166°; C6-O7-C8-F9 176° | 0.0
- 2: C1-C2-C3-N4 124°; C2-C3-N4-H15 -60°; C5-C6-O7-C8 -165°; C6-O7-C8-F9 177° | 7.3
- 3: C1-C2-C3-N4 120°; C2-C3-N4-H15 57°; C5-C6-O7-C8 84°; C6-O7-C8-F9 -65° | 9.7
- 4: C1-C2-C3-N4 6°; C2-C3-N4-H15 -168°; C5-C6-O7-C8 -166°; C6-O7-C8-F9 177° | 9.8
- 5: C1-C2-C3-N4 -106°; C2-C3-N4-H15 51°; C5-C6-O7-C8 86°; C6-O7-C8-F9 57° | 13.8

C=C[C@]1(/N=N/[C@H]2CC[C@H]3CCCCO[C@@H]3CN2)CCSC1:

- 1: C1-C2-C3-N4 117°; C2-C3-N4-N5 70°; N4-N5-C6-C7 -140° | 0.0
- 2: C1-C2-C3-N4 -110°; C2-C3-N4-N5 -85°; N4-N5-C6-C7 -124°; hydrogen bond N17-H···N4 2.06 Å | 12.5
- 3: C1-C2-C3-N4 -134°; C2-C3-N4-N5 -51°; N4-N5-C6-C7 112° | 15.6
- 4: C1-C2-C3-N4 -139°; C2-C3-N4-N5 116°; N4-N5-C6-C7 111° | 16.5
- 5: C1-C2-C3-N4 -130°; C2-C3-N4-N5 -67°; N4-N5-C6-C7 -94° | 21.9

C=C[C@]1(/N=N/[C@H]2CC[C@@H]3CCCCO[C@@H]3CN2)CCSC1:

- 1: C1-C2-C3-N4 -135°; C2-C3-N4-N5 -51°; N4-N5-C6-C7 -135° | 0.0
- 2: C1-C2-C3-N4 -138°; C2-C3-N4-N5 112°; N4-N5-C6-C7 86° | 1.8
- 3: C1-C2-C3-N4 13°; C2-C3-N4-N5 113°; N4-N5-C6-C7 97° | 5.6
- 4: C1-C2-C3-N4 14°; C2-C3-N4-N5 -163°; N4-N5-C6-C7 90° | 8.4
- 5: C1-C2-C3-N4 -140°; C2-C3-N4-N5 113°; N4-N5-C6-C7 -105° | 9.5